Conformers (calculated, isolated molecules, atoms numbered as in the SMILES, hydrogens last, ±0.1 kcal/mol)

CC(=O)Nc1ccccc1CCC1CCCCC1:

| conformer | shape | energy above the lowest (kcal/mol) |
| --- | --- | --- |
| 1 | C1-C2-N4-C5 179°; C2-N4-C5-C6 10°; C9-C10-C11-C12 -101°; C10-C11-C12-C13 -173°; C11-C12-C13-C14 174°; C12 on C13 equatorial | 0.00 |
| 2 | C1-C2-N4-C5 177°; C2-N4-C5-C6 -8°; C9-C10-C11-C12 10°; C10-C11-C12-C13 70°; C11-C12-C13-C14 70°; C12 on C13 equatorial | 1.31 |
| 3 | C1-C2-N4-C5 -179°; C2-N4-C5-C6 5°; C9-C10-C11-C12 -111°; C10-C11-C12-C13 63°; C11-C12-C13-C14 -77°; C12 on C13 equatorial | 1.67 |
| 4 | C1-C2-N4-C5 174°; C2-N4-C5-C6 47°; C9-C10-C11-C12 -67°; C10-C11-C12-C13 -73°; C11-C12-C13-C14 -57°; C12 on C13 equatorial | 1.70 |

CC(=O)O[C@H]1C=C(B(O)O)C1:

| conformer | shape | energy above the lowest (kcal/mol) |
| --- | --- | --- |
| 1 | C1-C2-O4-C5 179°; C2-O4-C5-C6 74°; C6-C7-B8-O9 -172°; C7-B8-O9-H17 180°; C7-B8-O10-H18 1° | 0.00 |
| 2 | C1-C2-O4-C5 -180°; C2-O4-C5-C6 -174°; C6-C7-B8-O9 179°; C7-B8-O9-H17 0°; C7-B8-O10-H18 179° | 0.38 |
| 3 | C1-C2-O4-C5 179°; C2-O4-C5-C6 -176°; C6-C7-B8-O9 9°; C7-B8-O9-H17 1°; C7-B8-O10-H18 0° | 2.19 |
| 4 | C1-C2-O4-C5 -180°; C2-O4-C5-C6 76°; C6-C7-B8-O9 2°; C7-B8-O9-H17 180°; C7-B8-O10-H18 180° | 3.02 |

C=C/C=C(\OC(C)=O)C(=O)COC:

| conformer | shape | energy above the lowest (kcal/mol) |
| --- | --- | --- |
| 1 | C1-C2-C3-C4 179°; C3-C4-O5-C6 -121°; C4-O5-C6-C7 -166°; C3-C4-C9-O10 -166°; C4-C9-C11-O12 44° | 0.00 |
| 2 | C1-C2-C3-C4 -179°; C3-C4-O5-C6 -115°; C4-O5-C6-C7 -167°; C3-C4-C9-O10 -176°; C4-C9-C11-O12 -54° | 1.05 |
| 3 | C1-C2-C3-C4 -180°; C3-C4-O5-C6 -85°; C4-O5-C6-C7 -170°; C3-C4-C9-O10 -7°; C4-C9-C11-O12 -52° | 1.12 |
| 4 | C1-C2-C3-C4 -180°; C3-C4-O5-C6 -121°; C4-O5-C6-C7 -167°; C3-C4-C9-O10 -168°; C4-C9-C11-O12 179° | 1.62 |
| 5 | C1-C2-C3-C4 -180°; C3-C4-O5-C6 -119°; C4-O5-C6-C7 -166°; C3-C4-C9-O10 -171°; C4-C9-C11-O12 179° | 2.08 |

NC(=O)/C(CO)=N\O:

| conformer | shape | energy above the lowest (kcal/mol) |
| --- | --- | --- |
| 1 | H9-N1-C2-O3 164°; N1-C2-C4-C5 -10°; C2-C4-C5-O6 59°; C4-C5-O6-H13 68°; C4-N7-O8-H14 4°; hydrogen bond N1-H···O6 2.07 Å; hydrogen bond O8-H···O3 1.67 Å | 0.00 |
| 2 | H9-N1-C2-O3 1°; N1-C2-C4-C5 -179°; C2-C4-C5-O6 -60°; C4-C5-O6-H13 65°; C4-N7-O8-H14 179°; hydrogen bond N1-H···O8 1.92 Å; hydrogen bond O6-H···O3 2.08 Å | 0.73 |
| 3 | H9-N1-C2-O3 1°; N1-C2-C4-C5 -179°; C2-C4-C5-O6 180°; C4-C5-O6-H13 0°; C4-N7-O8-H14 179°; hydrogen bond N1-H···O8 1.94 Å; hydrogen bond O6-H···N7 2.03 Å | 2.79 |